# Conformers of C=C[C@@H]1CCCC[C@H]([C@H](C)CN)CC1 (calculated, gas phase, atoms numbered as in the SMILES, hydrogens last, machine-learned potential, ±0.1 kcal/mol)

{"conformer": "1", "shape": "C1-C2-C3-C4 -123°; C7-C8-C9-C10 -66°; C8-C9-C11-N12 -59°; C9-C11-N12-H34 -68°", "delta_e_kcal_per_mol": 0.00}
{"conformer": "2", "shape": "C1-C2-C3-C4 -116°; C7-C8-C9-C10 -68°; C8-C9-C11-N12 -54°; C9-C11-N12-H34 -167°", "delta_e_kcal_per_mol": 0.16}
{"conformer": "3", "shape": "C1-C2-C3-C4 -115°; C7-C8-C9-C10 66°; C8-C9-C11-N12 -170°; C9-C11-N12-H34 -72°", "delta_e_kcal_per_mol": 0.69}
{"conformer": "4", "shape": "C1-C2-C3-C4 -116°; C7-C8-C9-C10 62°; C8-C9-C11-N12 -174°; C9-C11-N12-H34 -71°", "delta_e_kcal_per_mol": 0.72}
{"conformer": "5", "shape": "C1-C2-C3-C4 -122°; C7-C8-C9-C10 -64°; C8-C9-C11-N12 -169°; C9-C11-N12-H34 -174°", "delta_e_kcal_per_mol": 0.78}